Proton affinities, computed (gas phase, 298.15 K, machine-learned potential, ±0.02 eV)

C#Cc1cccc(NC)c1:

ion formed,atom,proton affinity (eV)
C#Cc1cccc([NH2+]C)c1,N,9.375

C#Cc1cccc(NCBr)c1:

ion formed,atom,proton affinity (eV)
C#Cc1cccc([NH2+]CBr)c1,N,8.935

C#Cc1cccc(NCC#N)c1:

ion formed,atom,proton affinity (eV)
C#Cc1cccc([NH2+]CC#N)c1,N,8.826
C#Cc1cccc(NCC#[NH+])c1,N,8.219

C#Cc1cccc(NCC(=O)OC)c1:

ion formed,atom,proton affinity (eV)
C#Cc1cccc([NH2+]CC(=O)OC)c1,N,9.436
C#Cc1cccc(NCC(=[OH+])OC)c1,O,8.913

C#Cc1cccc(NCC(C)(C)C)c1:

ion formed,atom,proton affinity (eV)
C#Cc1cccc([NH2+]CC(C)(C)C)c1,N,9.646

C#Cc1cccc(NCC(F)(F)F)c1:

ion formed,atom,proton affinity (eV)
C#Cc1cccc([NH2+]CC(F)(F)F)c1,N,9.006